Calculated electron affinities of radicals (isolated molecules, 298.15 K, machine-learned potential, ±0.02 eV):

radical: anion, electron affinity (eV)
- [NH]c1ccncc1CN: [NH-]c1ccncc1CN, 2.473
- NCc1cnccc1[O]: NCc1cnccc1[O-], 3.126
- [NH]Cc1cnccc1[N+](=O)[O-]: [NH-]Cc1cnccc1[N+](=O)[O-], 1.838